**Bond dissociation enthalpies (calculated, gas phase, 298.15 K, some bonds left out, from a machine-learned potential, ±0.5 kcal/mol)**

**c1ccc(N2CC2)cc1**

bond  radicals formed          bond dissociation enthalpy (kcal/mol)
C-N   [c]1ccccc1 + C1C[N]1     94.6
C-H   [c]1ccc(N2CC2)cc1 + [H]  113.4
C-H   [c]1cccc(N2CC2)c1 + [H]  112.5
C-H   [c]1ccccc1N1CC1 + [H]    113.6
C-H   [CH]1CN1c1ccccc1 + [H]   104.6

**c1ccc(ON2CC2)cc1**

bond  radicals formed           bond dissociation enthalpy (kcal/mol)
C-O   [c]1ccccc1 + [O]N1CC1     83.0
N-O   [O]c1ccccc1 + C1C[N]1     32.5
C-H   [c]1ccc(ON2CC2)cc1 + [H]  113.0
C-H   [c]1cccc(ON2CC2)c1 + [H]  112.3
C-H   [c]1ccccc1ON1CC1 + [H]    113.9
C-H   [CH]1CN1Oc1ccccc1 + [H]   105.1

**BrN1C=CCC1**

bond  radicals formed     bond dissociation enthalpy (kcal/mol)
Br-N  [Br] + C1=C[N]CC1   31.3
C-H   BrN1[C]=CCC1 + [H]  116.8
C-H   BrN1C=[C]CC1 + [H]  116.1

**C#CCN1C=CCC1**

bond  radicals formed        bond dissociation enthalpy (kcal/mol)
C-C   [C]#C + [CH2]N1C=CCC1  114.4
C-N   C#C[CH2] + C1=C[N]CC1  53.2
C-H   [C]#CCN1C=CCC1 + [H]   132.0
C-H   C#C[CH]N1C=CCC1 + [H]  79.4
C-H   C#CCN1[C]=CCC1 + [H]   116.0
C-H   C#CCN1C=[C]CC1 + [H]   116.9
C-H   C#CCN1C=C[CH]C1 + [H]  81.8
C-H   C#CCN1[CH]CC=C1 + [H]  91.1

**C1=CN(C2CCC2)CC1**

bond  radicals formed            bond dissociation enthalpy (kcal/mol)
C-N   C1=C[N]CC1 + [CH]1CCC1     68.4
C-H   [C]1=CN(C2CCC2)CC1 + [H]   116.6
C-H   [C]1=CCCN1C1CCC1 + [H]     115.6
C-H   C1=CN([C]2CCC2)CC1 + [H]   91.6
C-H   [CH]1CCC1N1C=CCC1 + [H]    101.7
C-H   [CH]1CC(N2C=CCC2)C1 + [H]  100.4
C-H   [CH]1CC=CN1C1CCC1 + [H]    90.3
C-H   [CH]1C=CN(C2CCC2)C1 + [H]  81.7

**C1=CN(C2CO2)CC1**

bond  radicals formed           bond dissociation enthalpy (kcal/mol)
C-N   C1=C[N]CC1 + [CH]1CO1     75.1
C-H   [C]1=CN(C2CO2)CC1 + [H]   117.3
C-H   [C]1=CCCN1C1CO1 + [H]     116.4
C-H   C1=CN([C]2CO2)CC1 + [H]   99.9
C-H   [CH]1OC1N1C=CCC1 + [H]    101.3
C-H   [CH]1CC=CN1C1CO1 + [H]    91.4
C-H   [CH]1C=CN(C2CO2)C1 + [H]  81.5

**C1=CN(Cc2ccccc2)CC1**

bond  radicals formed               bond dissociation enthalpy (kcal/mol)
C-N   C1=C[N]CC1 + [CH2]c1ccccc1    53.8
C-C   [CH2]N1C=CCC1 + [c]1ccccc1    93.9
C-H   [C]1=CN(Cc2ccccc2)CC1 + [H]   116.6
C-H   [C]1=CCCN1Cc1ccccc1 + [H]     115.7
C-H   [CH](c1ccccc1)N1C=CCC1 + [H]  82.5
C-H   [c]1ccccc1CN1C=CCC1 + [H]     112.6
C-H   [c]1cccc(CN2C=CCC2)c1 + [H]   112.5
C-H   [c]1ccc(CN2C=CCC2)cc1 + [H]   112.7
C-H   [CH]1CC=CN1Cc1ccccc1 + [H]    90.5
C-H   [CH]1C=CN(Cc2ccccc2)C1 + [H]  81.4

**C1=CN(Oc2ccccc2)CC1**

bond  radicals formed               bond dissociation enthalpy (kcal/mol)
N-O   C1=C[N]CC1 + [O]c1ccccc1      18.5
C-O   [O]N1C=CCC1 + [c]1ccccc1      66.7
C-H   [C]1=CN(Oc2ccccc2)CC1 + [H]   116.5
C-H   [C]1=CCCN1Oc1ccccc1 + [H]     117.0
C-H   [c]1ccccc1ON1C=CCC1 + [H]     113.5
C-H   [c]1cccc(ON2C=CCC2)c1 + [H]   112.3
C-H   [c]1ccc(ON2C=CCC2)cc1 + [H]   113.6
C-H   [CH]1CC=CN1Oc1ccccc1 + [H]    93.7
C-H   [CH]1C=CN(Oc2ccccc2)C1 + [H]  83.7